# Geometry, calculated (gas phase, Å, at the energy minimum)

## CP(C)[C@]1(NC(=O)c2ccc[nH]2)S[C@H]1OC(F)(F)F, C10H12F3N2O2PS

31
C10H12F3N2O2PS
H -2.598 0.549 -0.466
H 1.483 2.315 1.359
H -1.879 -2.935 -2.087
C 0.366 -2.286 1.129
H 0.429 2.617 -2.677
H -0.187 -3.033 1.682
C -2.948 -0.174 0.269
S 0.727 -2.647 -0.588
C 0.745 2.051 -0.698
C -0.380 -1.391 0.205
P -2.187 -1.826 0.034
C 1.473 4.016 -1.458
H 1.636 4.794 -2.182
N 0.816 2.874 -1.785
N 0.067 -0.045 0.240
H -2.007 -1.173 -2.325
O -0.452 0.448 -1.923
O 1.335 -1.625 1.913
C 2.219 -2.425 2.550
H -3.455 -2.156 -1.961
F 2.994 -1.652 3.287
H 0.725 0.181 0.969
C 1.835 3.935 -0.129
H -4.026 -0.293 0.167
C 0.074 0.761 -0.864
C 1.374 2.690 0.355
H 2.367 4.687 0.426
F 2.978 -3.116 1.709
H -2.744 0.192 1.273
F 1.611 -3.304 3.348
C -2.389 -2.027 -1.771

Rotational constants (GHz): 0.364, 0.230, 0.163

## CP(C)[C@]1(NC(=O)c2ccc[nH]2)S[C@@H]1OC(F)(F)F, C10H12F3N2O2PS

31
C10H12F3N2O2PS
S -3.094 -0.257 0.052
O -1.847 -2.686 0.511
C -2.498 -3.704 -0.089
H -1.039 1.516 3.777
H 2.769 3.892 -2.737
F -1.968 -4.011 -1.275
H 0.606 3.128 -1.319
F -2.407 -4.756 0.698
C 1.492 1.120 -1.501
F -3.785 -3.434 -0.297
C -1.806 -1.495 -0.217
N -0.468 0.552 -0.242
H 1.238 0.252 1.861
H 2.923 -0.262 -2.114
H 4.203 1.641 -3.205
C 2.527 2.893 -2.422
H -0.589 1.985 2.134
H -0.684 1.533 -0.274
C 0.677 0.104 -0.832
C -1.320 -0.308 0.517
C 0.747 -0.552 2.410
H 1.053 -0.503 3.455
N 2.640 0.703 -2.113
H -2.295 1.669 2.551
O 1.014 -1.073 -0.815
P -1.083 -0.429 2.355
C -1.264 1.362 2.723
H 1.063 -1.509 1.999
C 1.395 2.488 -1.678
H -1.480 -1.618 -1.239
C 3.277 1.762 -2.674

Rotational constants (GHz): 0.485, 0.186, 0.161

## CP(C)[C@]1(NC[C@@H]2C[C@H](CC(=O)c3ncon3)C2)NCO[C@H]1Br, C14H22BrN4O3P

45
C14H22BrN4O3P
H 0.067 2.080 -2.482
C -1.432 -0.328 -1.212
H -1.331 -1.212 4.323
H 1.240 3.043 2.580
P -0.140 0.792 3.723
H 1.555 1.231 5.422
O -0.873 -3.299 -2.898
C -0.819 -2.291 -3.562
C 1.834 2.175 2.321
C 0.908 0.392 5.176
H -2.478 -0.627 -1.194
H -0.277 2.417 0.709
H 0.821 -1.462 -2.536
H 3.419 0.285 4.170
Br 2.641 2.631 0.553
C -0.637 1.388 0.644
H -1.914 1.778 -1.012
H 0.000 -1.603 3.218
C 1.111 0.821 2.282
C 0.057 -1.117 -3.231
C -0.804 -0.894 3.424
H -1.522 -0.895 2.605
C -2.528 -1.360 -6.496
C -0.035 1.157 -1.916
H -0.842 -1.076 -0.679
H 0.130 -0.449 1.087
H 4.209 0.586 2.598
H 0.941 0.847 -1.543
C 3.270 0.626 3.150
H -1.526 0.351 -3.283
C -1.079 1.115 -0.779
O 2.823 1.991 3.254
N -2.680 -2.963 -5.025
N 2.231 -0.113 2.449
H 1.502 -0.506 5.008
H 0.526 -0.731 -4.136
C -0.779 -0.021 -2.580
H -2.812 -0.821 -7.384
H 2.548 -0.302 1.503
O -3.235 -2.449 -6.194
H -1.500 1.307 1.317
C -1.710 -2.129 -4.760
N -1.579 -1.095 -5.664
H 0.239 0.220 6.020
N 0.462 0.506 1.032

Rotational constants (GHz): 0.388, 0.081, 0.073

## CP(C)[C@]1(NN)C[C@]1(Cl)[C@H](O)[C@@H]1CCCO1, C10H20ClN2O2P

36
C10H20ClN2O2P
H -0.941 3.447 2.206
C -0.232 0.413 1.845
C 0.041 -0.835 -2.509
N 2.869 -0.345 -1.064
C -0.219 -3.321 -1.285
O -0.457 1.462 -0.321
H -1.588 2.346 -1.774
C 0.862 -1.974 1.539
C -1.829 3.277 0.203
H -2.512 1.385 -0.600
H -1.581 -0.530 0.823
H 0.763 2.185 1.154
C 1.032 -1.329 0.177
N 2.309 -1.514 -0.466
H 2.453 -0.238 -1.977
H 2.991 -1.851 0.198
H 0.937 -1.318 -2.899
H 0.191 0.237 -2.412
Cl 2.459 0.216 2.034
H -1.187 4.091 -0.133
P -0.455 -1.546 -0.897
H -2.117 2.137 2.015
C 0.938 -0.486 1.452
H -2.853 3.640 0.261
H 1.721 -2.487 1.949
C -0.225 1.728 1.070
H -0.100 0.649 2.905
O -1.472 -0.243 1.745
H -0.907 -3.602 -2.082
H -0.102 -2.398 1.785
H 0.806 -3.512 -1.602
H -0.776 -1.011 -3.210
H 2.630 0.478 -0.520
C -1.323 2.694 1.521
C -1.679 2.084 -0.722
H -0.448 -3.928 -0.410

Rotational constants (GHz): 0.551, 0.396, 0.312

## CP(C)[C@]1(NN)CCC[C@@H]2NCCCC[C@H]2O1, C12H26N3OP

43
C12H26N3OP
H -2.938 1.468 2.702
H -2.904 0.929 0.687
H -3.379 -1.000 -1.221
C -0.636 -2.236 -1.018
H -1.206 -1.716 -1.788
C 1.606 1.468 0.353
H 1.049 1.966 1.148
C -1.170 -1.901 0.379
C 0.864 0.174 0.057
C -2.399 -1.255 3.271
C 2.992 0.760 -2.402
C -1.413 -0.418 0.718
H -2.131 -2.303 3.145
C -1.857 1.469 2.842
H -0.474 -2.325 1.110
H -1.400 2.197 2.172
N -3.105 -0.055 -0.992
C 1.788 2.408 -0.839
H 3.968 0.577 -2.851
H -2.287 0.182 -1.544
H 3.209 2.876 -2.391
O -0.540 0.463 -0.002
C 3.036 2.084 -1.657
H 2.263 0.837 -3.224
N 2.676 -0.376 -1.536
H 0.664 -0.007 -2.046
H 0.895 2.394 -1.472
H 2.997 -1.222 -1.984
C 1.248 -0.507 -1.258
H -2.123 -2.409 0.537
N -2.766 -0.028 0.397
H 3.896 2.078 -0.983
H 1.054 -0.512 0.887
H -1.643 1.776 3.865
H 1.432 -2.481 -0.457
H 1.883 3.430 -0.469
H -0.811 -3.303 -1.177
P -1.091 -0.178 2.561
H -2.461 -1.055 4.341
H -3.366 -1.068 2.807
H 1.141 -2.423 -2.191
C 0.852 -1.975 -1.236
H 2.588 1.217 0.758

Rotational constants (GHz): 0.686, 0.294, 0.256

## CP(C)[C@]1(NN)CCCOC1, C7H17N2OP

28
C7H17N2OP
C 0.174 -1.615 -2.438
C -1.013 -0.865 0.314
H -0.412 -1.636 0.812
H -1.032 2.206 1.520
N -0.512 2.384 -1.394
H -2.116 0.583 3.019
H -0.708 -1.116 -2.837
H -1.861 1.230 -0.530
H 1.243 1.720 0.568
C 2.193 -1.534 -0.489
O -1.955 -0.328 1.231
H 1.609 -2.255 0.085
H 2.833 -2.085 -1.178
H 0.128 2.265 -2.168
H -0.134 -2.472 -1.838
H 2.841 -0.977 0.184
H -1.603 -1.324 -0.476
H 0.085 1.813 2.822
C -0.107 0.221 -0.258
H 1.257 0.184 1.402
H 0.773 -1.973 -3.274
C 0.599 0.912 0.920
C -1.318 0.256 2.355
H -0.726 -0.510 2.875
P 1.159 -0.388 -1.492
C -0.419 1.408 1.943
N -0.999 1.095 -1.042
H 0.020 2.800 -0.635

Rotational constants (GHz): 1.338, 0.755, 0.674